Computed enthalpies of homolysis (isolated molecules, 298.15 K, some bonds left out, machine-learned potential, ±2 kJ/mol):

C=C(C=CC)C(C)C:

bond: radicals formed | enthalpy of homolysis (kJ/mol)
C-C: C=[C]C(C)C + [CH]=CC | 469.9
C-C: [CH]=CC(=C)C(C)C + [CH3] | 423.4
C-C: C=[C]C=CC + C[CH]C | 368.9
C-C: C=C([CH]C)C=CC + [CH3] | 318.9
C-H: [CH]=C(C=CC)C(C)C + [H] | 469.1
C-H: C=C([C]=CC)C(C)C + [H] | 424.4
C-H: C=C(C=[C]C)C(C)C + [H] | 450.1
C-H: [CH2]C=CC(=C)C(C)C + [H] | 345.9
C-H: C=C(C=CC)[C](C)C + [H] | 362.6
C-H: [CH2]C(C)C(=C)C=CC + [H] | 425.2

CC(C)c1cccc(C(=O)OCC=O)c1:

C-C: [CH3] + C[CH]c1cccc(C(=O)OCC=O)c1 | 321.2
C-C: C[CH]C + O=CCOC(=O)c1c[c]ccc1 | 424.4
C-C: CC(C)c1c[c]ccc1 + O=[C]OCC=O | 457.8
C-O: CC(C)c1cccc([C]=O)c1 + [O]CC=O | 418.8
C-O: CC(C)c1cccc(C([O])=O)c1 + [CH2]C=O | 333.0
C-C: [CH2]OC(=O)c1cccc(C(C)C)c1 + [CH]=O | 336.7
C-H: [CH2]C(C)c1cccc(C(=O)OCC=O)c1 + [H] | 425.8
C-H: C[C](C)c1cccc(C(=O)OCC=O)c1 + [H] | 364.0
C-H: CC(C)c1[c]ccc(C(=O)OCC=O)c1 + [H] | 469.6
C-H: CC(C)c1c[c]cc(C(=O)OCC=O)c1 + [H] | 472.0
C-H: CC(C)c1cc[c]c(C(=O)OCC=O)c1 + [H] | 476.7
C-H: CC(C)c1cccc(C(=O)O[CH]C=O)c1 + [H] | 367.7
C-H: CC(C)c1cccc(C(=O)OC[C]=O)c1 + [H] | 374.5
C-H: CC(C)c1[c]c(C(=O)OCC=O)ccc1 + [H] | 472.5

c1ccc(CC2CCCC2C2CC2)cc1:

C-C: [c]1ccccc1 + [CH2]C1CCCC1C1CC1 | 432.7
C-C: [CH2]c1ccccc1 + [CH]1CCCC1C1CC1 | 315.4
C-C: [CH]1CCCC1Cc1ccccc1 + [CH]1CC1 | 404.6
C-H: [c]1ccc(CC2CCCC2C2CC2)cc1 + [H] | 472.3
C-H: [c]1cccc(CC2CCCC2C2CC2)c1 + [H] | 470.3
C-H: [c]1ccccc1CC1CCCC1C1CC1 + [H] | 470.2
C-H: [CH](c1ccccc1)C1CCCC1C1CC1 + [H] | 375.8
C-H: c1ccc(C[C]2CCCC2C2CC2)cc1 + [H] | 401.2
C-H: [CH]1CCC(C2CC2)C1Cc1ccccc1 + [H] | 405.4
C-H: [CH]1CC(Cc2ccccc2)C(C2CC2)C1 + [H] | 408.5
C-H: [CH]1CCC(Cc2ccccc2)C1C1CC1 + [H] | 404.8
C-H: c1ccc(CC2CCC[C]2C2CC2)cc1 + [H] | 393.6
C-H: c1ccc(CC2CCCC2[C]2CC2)cc1 + [H] | 442.3
C-H: [CH]1CC1C1CCCC1Cc1ccccc1 + [H] | 455.9

CC(=O)OOC(C)=O:

C-O: C[C]=O + CC(=O)O[O] | 357.6
O-O: CC([O])=O + CC([O])=O | 145.1
C-H: [CH2]C(=O)OOC(C)=O + [H] | 415.3

CC(=O)c1ccc(C2CC2)cc1S:

C-C: [CH3] + O=[C]c1ccc(C2CC2)cc1S | 350.2
C-C: C[C]=O + Sc1[c]ccc(C2CC2)c1 | 412.1
C-C: CC(=O)c1cc[c]cc1S + [CH]1CC1 | 476.0
C-S: CC(=O)c1[c]cc(C2CC2)cc1 + [SH] | 361.2
C-H: [CH2]C(=O)c1ccc(C2CC2)cc1S + [H] | 404.3
C-H: CC(=O)c1[c]cc(C2CC2)cc1S + [H] | 461.8
C-H: CC(=O)c1c[c]c(C2CC2)cc1S + [H] | 472.5
C-H: CC(=O)c1ccc([C]2CC2)cc1S + [H] | 407.4
C-H: CC(=O)c1ccc(C2[CH]C2)cc1S + [H] | 453.6
C-H: CC(=O)c1ccc(C2CC2)[c]c1S + [H] | 471.5
S-H: CC(=O)c1ccc(C2CC2)cc1[S] + [H] | 343.0

CC(=O)NC(=Cc1ccc([N+](=O)[O-])cc1)C1CC1:

C-C: [CH3] + O=[C]NC(=Cc1ccc([N+](=O)[O-])cc1)C1CC1 | 368.0
C-N: C[C]=O + [NH]C(=Cc1ccc([N+](=O)[O-])cc1)C1CC1 | 312.3
C-N: CC([NH])=O + O=[N+]([O-])c1ccc(C=[C]C2CC2)cc1 | 434.4
C-C: [CH]=C(NC(C)=O)C1CC1 + O=[N+]([O-])c1cc[c]cc1 | 494.6
C-C: CC(=O)N[C]=Cc1ccc([N+](=O)[O-])cc1 + [CH]1CC1 | 451.9
C-H: [CH2]C(=O)NC(=Cc1ccc([N+](=O)[O-])cc1)C1CC1 + [H] | 408.7
C-H: CC(=O)NC(=[C]c1ccc([N+](=O)[O-])cc1)C1CC1 + [H] | 431.1
C-H: CC(=O)NC(=Cc1[c]cc([N+](=O)[O-])cc1)C1CC1 + [H] | 464.3
C-H: CC(=O)NC(=Cc1c[c]c([N+](=O)[O-])cc1)C1CC1 + [H] | 481.7
C-H: CC(=O)NC(=Cc1ccc([N+](=O)[O-])cc1)[C]1CC1 + [H] | 394.0
C-H: CC(=O)NC(=Cc1ccc([N+](=O)[O-])cc1)C1[CH]C1 + [H] | 457.3
C-N: CC(=O)NC(=Cc1cc[c]cc1)C1CC1 + O=[N+][O-] | 313.1